## Computed reaction thermochemistry (isolated molecules, 298.15 K, from a machine-learned potential, ±0.7 kcal/mol)

reaction                                                                                                    type                                             reaction enthalpy (kcal/mol)  ΔG (kcal/mol)
COC(=O)C(=O)c1cccc(C)c1[N+](=O)[O-] + C (methane) = CC(=O)c1cccc(C)c1[N+](=O)[O-] + COC=O (methyl formate)  exchange of groups with methane                  1.6                           -1.5
COC(=O)C(=O)c1cccc(C)c1[N+](=O)[O-] + [H][H] (hydrogen) = COC(=O)C(O)c1cccc(C)c1[N+](=O)[O-]                hydrogenation of the C=O bond                    -21.9                         -13.2
CC(=O)c1cscc1S + [H][H] (hydrogen) = CC(O)c1cscc1S                                                          hydrogenation of the C=O bond                    -12.3                         -3.4
CC(=O)c1cscc1S + CO (methanol) = COC(C)(O)c1cscc1S                                                          addition of methanol to the carbonyl group       -7.6                          5.8
OCc1ccc(Cl)cn1 + ClCl (chlorine) = OCc1cc(Cl)c(Cl)cn1 + Cl (hydrogen chloride)                              chlorination of the aromatic ring                -27.1                         -26.6
OCc1ccc(Cl)cn1 + O[N+](=O)[O-] (nitric acid) = O=[N+]([O-])c1cc(CO)ncc1Cl + O (water)                       nitration of the aromatic ring with nitric acid  -21.0                         -19.8